## Reaction enthalpies from bond strengths (computed, gas phase, 298.15 K, bond dissociation enthalpies in kcal/mol, ±0.5 kcal/mol)

FC(F)(F)CP + chlorine, ClCl → hydrogen chloride, Cl + FC(F)(F)CPCl; broken H-P in FC(F)(F)CP 82.5, Cl-Cl in chlorine, ClCl 57.8; formed H-Cl in hydrogen chloride, Cl 103.0, P-Cl in FC(F)(F)CPCl 80.4; ΔH 140.3 - 183.4 = -43.1 kcal/mol